Conformers (calculated, gas phase, atoms numbered as in the SMILES, hydrogens last, ±0.4 kJ/mol):

NC(=O)NC=O:

| conformer | shape | relative energy (kJ/mol) |
| --- | --- | --- |
| 1 | H7-N1-C2-O3 179°; N1-C2-N4-C5 0°; C2-N4-C5-O6 1°; hydrogen bond N1-H···O6 1.95 Å | 0.0 |
| 2 | H7-N1-C2-O3 -157°; N1-C2-N4-C5 -179°; C2-N4-C5-O6 -178° | 17.4 |
| 3 | H7-N1-C2-O3 -150°; N1-C2-N4-C5 16°; C2-N4-C5-O6 175° | 23.2 |

C=C[C@H](S/C=C\OC)P(C)C:

| conformer | shape | relative energy (kJ/mol) |
| --- | --- | --- |
| 1 | C1-C2-C3-S4 -122°; C2-C3-S4-C5 64°; C3-S4-C5-C6 177°; C5-C6-O7-C8 163°; C2-C3-P9-C10 -168° | 0.0 |
| 2 | C1-C2-C3-S4 -123°; C2-C3-S4-C5 -68°; C3-S4-C5-C6 174°; C5-C6-O7-C8 171°; C2-C3-P9-C10 -68° | 2.5 |
| 3 | C1-C2-C3-S4 11°; C2-C3-S4-C5 67°; C3-S4-C5-C6 180°; C5-C6-O7-C8 165°; C2-C3-P9-C10 -177° | 2.6 |
| 4 | C1-C2-C3-S4 -125°; C2-C3-S4-C5 -71°; C3-S4-C5-C6 -170°; C5-C6-O7-C8 166°; C2-C3-P9-C10 -173° | 3.0 |
| 5 | C1-C2-C3-S4 -121°; C2-C3-S4-C5 64°; C3-S4-C5-C6 -177°; C5-C6-O7-C8 164°; C2-C3-P9-C10 179° | 3.6 |

CCON[C@](N)(C(=O)[C@@H]1CCCCCS1)c1cccnc1S:

| conformer | shape | relative energy (kJ/mol) |
| --- | --- | --- |
| 1 | C1-C2-O3-N4 -71°; C2-O3-N4-C5 146°; O3-N4-C5-N6 -78°; N4-C5-N6-H29 63°; N4-C5-C7-O8 -7° | 0.0 |
| 2 | C1-C2-O3-N4 180°; C2-O3-N4-C5 -126°; O3-N4-C5-N6 -46°; N4-C5-N6-H29 55°; N4-C5-C7-O8 24° | 5.6 |
| 3 | C1-C2-O3-N4 -177°; C2-O3-N4-C5 135°; O3-N4-C5-N6 43°; N4-C5-N6-H29 64°; N4-C5-C7-O8 0° | 6.6 |
| 4 | C1-C2-O3-N4 -67°; C2-O3-N4-C5 -124°; O3-N4-C5-N6 -51°; N4-C5-N6-H29 53°; N4-C5-C7-O8 14° | 9.5 |
| 5 | C1-C2-O3-N4 180°; C2-O3-N4-C5 117°; O3-N4-C5-N6 -70°; N4-C5-N6-H29 -59°; N4-C5-C7-O8 -170° | 12.8 |

CC(=O)c1cccc([N+](=O)[O-])c1:

| conformer | shape | relative energy (kJ/mol) |
| --- | --- | --- |
| 1 | C1-C2-C4-C5 180°; C7-C8-N9-O10 0° | 0.0 |
| 2 | C1-C2-C4-C5 0°; C7-C8-N9-O10 0° | 3.1 |